Distorted molecules, computed positions (Å), displacements from the relaxed shape (Å), forces (kcal/mol/Å, ±0.2) and work on the way back, half of force times distance (kcal/mol). Atoms in the order of the SMILES, hydrogens last

CC#CN[C@@H](C(=O)O)[S@@](C)=O:

| atom | x (Å) | y (Å) | z (Å) | dx (Å) | dy (Å) | dz (Å) | Fx (kcal/mol/Å) | Fy (kcal/mol/Å) | Fz (kcal/mol/Å) | work (kcal/mol) |
| --- | --- | --- | --- | --- | --- | --- | --- | --- | --- | --- |
| C1 | 1.792 | -1.140 | 2.974 | -0.021 | 0.008 | -0.027 | 25.2 | 4.2 | 50.8 | 0.9 |
| C2 | 0.809 | -1.103 | 1.960 | -0.014 | -0.028 | 0.031 | -82.8 | 10.7 | -107.6 | 1.2 |
| C3 | 0.025 | -1.023 | 0.984 | 0.014 | 0.020 | -0.055 | 33.1 | -19.1 | 72.9 | 2.0 |
| N4 | -0.977 | -0.952 | 0.037 | -0.061 | -0.020 | -0.016 | 57.6 | 60.5 | 46.4 | 2.7 |
| C5 | -0.593 | -0.205 | -1.083 | -0.044 | 0.011 | 0.048 | 34.2 | -1.7 | -60.1 | 2.2 |
| C6 | -1.097 | -0.977 | -2.389 | -0.010 | -0.038 | -0.017 | 10.0 | 63.6 | 18.3 | 1.4 |
| O7 | -1.561 | -2.063 | -2.266 | -0.015 | -0.017 | 0.018 | -3.6 | -14.6 | -13.3 | 0.0 |
| O8 | -1.005 | -0.261 | -3.522 | -0.024 | 0.024 | -0.005 | -29.3 | -106.1 | -9.7 | 0.9 |
| S9 | -1.188 | 1.515 | -1.090 | 0.042 | 0.021 | 0.014 | -45.9 | -8.7 | -1.6 | 1.1 |
| C10 | -0.184 | 2.120 | 0.194 | 0.025 | 0.018 | -0.035 | -23.1 | -1.0 | 50.4 | 1.2 |
| O11 | -0.729 | 2.093 | -2.379 | -0.044 | -0.012 | -0.018 | 14.3 | 4.8 | -4.0 | 0.3 |
| H12 | 2.353 | -0.170 | 3.020 | -0.022 | 0.048 | -0.042 | -11.6 | -19.8 | 2.1 | 0.4 |
| H13 | 1.287 | -1.326 | 3.969 | -0.041 | -0.019 | 0.006 | 16.3 | 7.7 | -21.4 | 0.5 |
| H14 | 2.520 | -1.948 | 2.825 | 0.001 | 0.010 | -0.009 | -3.7 | 5.5 | 0.3 | 0.0 |
| H15 | -1.450 | -1.752 | -0.200 | -0.050 | 0.038 | -0.015 | -27.6 | -56.6 | -11.7 | 0.3 |
| H16 | 0.536 | -0.055 | -1.224 | 0.004 | 0.030 | 0.022 | -28.6 | -11.3 | 7.4 | 0.1 |
| H17 | -0.707 | 0.598 | -3.410 | 0.029 | -0.056 | -0.064 | 23.1 | 71.6 | 21.4 | 2.4 |
| H18 | -0.473 | 3.156 | 0.345 | -0.011 | 0.003 | -0.009 | 5.8 | 4.5 | -6.5 | 0.0 |
| H19 | 0.833 | 1.990 | -0.060 | -0.003 | -0.003 | -0.005 | 27.8 | 0.5 | -2.8 | 0.0 |
| H20 | -0.449 | 1.617 | 1.179 | -0.014 | 0.074 | 0.044 | 8.8 | 5.1 | -31.2 | 0.6 |

Sum of the work: 18.1 kcal/mol. Energy above the relaxed shape: 18.1 kcal/mol

C=C[C@@H](C=O)C[C@@H](C=C)C(C)=O:

| atom | x (Å) | y (Å) | z (Å) | dx (Å) | dy (Å) | dz (Å) | Fx (kcal/mol/Å) | Fy (kcal/mol/Å) | Fz (kcal/mol/Å) | work (kcal/mol) |
| --- | --- | --- | --- | --- | --- | --- | --- | --- | --- | --- |
| C1 | -3.410 | -1.385 | 1.298 | 0.000 | 0.000 | 0.000 | 0.0 | -0.2 | 0.0 | 0.0 |
| C2 | -2.758 | -0.967 | 0.213 | 0.000 | 0.000 | 0.000 | -1.7 | -0.4 | 1.2 | 0.0 |
| C3 | -1.570 | -0.041 | 0.226 | 0.000 | 0.000 | 0.000 | 5.6 | 2.5 | 8.1 | 0.0 |
| C4 | -1.594 | 0.809 | 1.471 | 0.000 | 0.000 | 0.000 | 93.3 | 1.6 | 89.2 | 0.0 |
| O5 | -0.639 | 0.833 | 2.396 | 0.087 | 0.002 | 0.084 | -107.3 | -2.3 | -103.5 | 9.0 |
| C6 | -0.268 | -0.823 | 0.053 | 0.000 | 0.000 | 0.000 | 0.8 | -1.1 | -0.6 | 0.0 |
| C7 | 0.959 | 0.046 | -0.212 | 0.000 | 0.000 | 0.000 | 0.4 | 0.5 | 0.1 | 0.0 |
| C8 | 2.193 | -0.810 | -0.312 | 0.000 | 0.000 | 0.000 | -0.5 | 0.5 | 0.2 | 0.0 |
| C9 | 3.260 | -0.682 | 0.474 | 0.000 | 0.000 | 0.000 | 0.6 | -0.3 | -0.3 | 0.0 |
| C10 | 0.834 | 0.825 | -1.519 | 0.000 | 0.000 | 0.000 | 0.6 | -0.5 | 1.1 | 0.0 |
| C11 | 1.696 | 2.051 | -1.646 | 0.000 | 0.000 | 0.000 | 0.2 | 0.5 | -0.7 | 0.0 |
| O12 | 0.092 | 0.462 | -2.406 | 0.000 | 0.000 | 0.000 | -0.7 | 0.1 | -0.7 | 0.0 |
| H13 | -3.135 | -1.061 | 2.294 | 0.000 | 0.000 | 0.000 | 0.2 | 0.0 | -0.2 | 0.0 |
| H14 | -4.236 | -2.076 | 1.218 | 0.000 | 0.000 | 0.000 | 0.2 | 0.2 | -0.1 | 0.0 |
| H15 | -3.058 | -1.330 | -0.763 | 0.000 | 0.000 | 0.000 | 0.6 | 0.4 | 0.0 | 0.0 |
| H16 | -1.691 | 0.650 | -0.618 | 0.000 | 0.000 | 0.000 | 0.1 | 0.4 | 0.6 | 0.0 |
| H17 | -2.497 | 1.436 | 1.584 | 0.000 | 0.000 | 0.000 | 8.7 | -1.9 | 5.3 | 0.0 |
| H18 | -0.392 | -1.516 | -0.780 | 0.000 | 0.000 | 0.000 | -0.1 | 0.1 | -0.2 | 0.0 |
| H19 | -0.093 | -1.412 | 0.953 | 0.000 | 0.000 | 0.000 | -0.2 | 0.4 | 0.1 | 0.0 |
| H20 | 1.102 | 0.757 | 0.605 | 0.000 | 0.000 | 0.000 | -0.3 | -0.3 | 0.0 | 0.0 |
| H21 | 2.173 | -1.576 | -1.080 | 0.000 | 0.000 | 0.000 | 0.0 | -0.4 | -0.3 | 0.0 |
| H22 | 3.297 | 0.071 | 1.250 | 0.000 | 0.000 | 0.000 | -0.1 | 0.1 | 0.3 | 0.0 |
| H23 | 4.117 | -1.331 | 0.366 | 0.000 | 0.000 | 0.000 | -0.4 | 0.2 | 0.1 | 0.0 |
| H24 | 1.686 | 2.410 | -2.671 | 0.000 | 0.000 | 0.000 | 0.0 | -0.1 | 0.5 | 0.0 |
| H25 | 2.715 | 1.836 | -1.325 | 0.000 | 0.000 | 0.000 | -0.4 | 0.1 | 0.0 | 0.0 |
| H26 | 1.304 | 2.826 | -0.985 | 0.000 | 0.000 | 0.000 | 0.2 | -0.3 | -0.1 | 0.0 |

Sum of the work: 9.0 kcal/mol. Energy above the relaxed shape: 10.4 kcal/mol